Calculated effects of one substituent (isolated molecules, 298.15 K, ±0.5 kcal/mol)

Bond dissociation enthalpy:

substituent: molecule; product; bond dissociation enthalpy (kcal/mol)
H: CCC(Cl)CC(=O)O; CC[C](Cl)CC(=O)O + [H]; 97.9
acetyl: CC(=O)CCC(Cl)CC(=O)O; CC(=O)CC[C](Cl)CC(=O)O + [H]; 94.2
2-oxopropyl: CC(=O)CCCC(Cl)CC(=O)O; CC(=O)CCC[C](Cl)CC(=O)O + [H]; 97.0
benzyl: O=C(O)CC(Cl)CCCc1ccccc1; O=C(O)C[C](Cl)CCCc1ccccc1 + [H]; 96.2
formyl: O=CCCC(Cl)CC(=O)O; O=CCC[C](Cl)CC(=O)O + [H]; 97.3
4-chlorophenyl: O=C(O)CC(Cl)CCc1ccc(Cl)cc1; O=C(O)C[C](Cl)CCc1ccc(Cl)cc1 + [H]; 97.1
cyano: N#CCCC(Cl)CC(=O)O; N#CCC[C](Cl)CC(=O)O + [H]; 96.8
trifluoromethyl: O=C(O)CC(Cl)CCC(F)(F)F; O=C(O)C[C](Cl)CCC(F)(F)F + [H]; 96.9

methoxycarbonyl: COC(=O)CCc1cccc(NC(C)=O)c1; [CH2]C(=O)OC + [CH2]c1cccc(NC(C)=O)c1; 75.1
dimethylamino: CC(=O)Nc1cccc(CCN(C)C)c1; [CH2]c1cccc(NC(C)=O)c1 + [CH2]N(C)C; 69.1
acetyl: CC(=O)CCc1cccc(NC(C)=O)c1; [CH2]C(C)=O + [CH2]c1cccc(NC(C)=O)c1; 73.3
acetamido: CC(=O)NCCc1cccc(NC(C)=O)c1; [CH2]NC(C)=O + [CH2]c1cccc(NC(C)=O)c1; 74.6
carbamoyl: CC(=O)Nc1cccc(CCC(N)=O)c1; [CH2]c1cccc(NC(C)=O)c1 + [CH2]C(N)=O; 77.2
methoxy: COCCc1cccc(NC(C)=O)c1; [CH2]OC + [CH2]c1cccc(NC(C)=O)c1; 75.0
phenyl: CC(=O)Nc1cccc(CCc2ccccc2)c1; [CH2]c1cccc(NC(C)=O)c1 + [CH2]c1ccccc1; 67.1
isopropyl: CC(=O)Nc1cccc(CCC(C)C)c1; [CH2]c1cccc(NC(C)=O)c1 + [CH2]C(C)C; 77.7
methylthio: CSCCc1cccc(NC(C)=O)c1; [CH2]SC + [CH2]c1cccc(NC(C)=O)c1; 70.6
trifluoromethyl: CC(=O)Nc1cccc(CCC(F)(F)F)c1; [CH2]c1cccc(NC(C)=O)c1 + [CH2]C(F)(F)F; 81.4
acetoxy: CC(=O)Nc1cccc(CCOC(C)=O)c1; [CH2]c1cccc(NC(C)=O)c1 + [CH2]OC(C)=O; 79.2
cyclopropyl: CC(=O)Nc1cccc(CCC2CC2)c1; [CH2]c1cccc(NC(C)=O)c1 + [CH2]C1CC1; 75.2
aminomethyl: CC(=O)Nc1cccc(CCCN)c1; [CH2]c1cccc(NC(C)=O)c1 + [CH2]CN; 78.9
hydroxy: CC(=O)Nc1cccc(CCO)c1; [CH2]c1cccc(NC(C)=O)c1 + [CH2]O; 76.0
H: CCc1cccc(NC(C)=O)c1; [CH3] + [CH2]c1cccc(NC(C)=O)c1; 77.8
carboxy: CC(=O)Nc1cccc(CCC(=O)O)c1; [CH2]c1cccc(NC(C)=O)c1 + [CH2]C(=O)O; 74.8
cyano: CC(=O)Nc1cccc(CCC#N)c1; [CH2]c1cccc(NC(C)=O)c1 + [CH2]C#N; 71.9
nitro: CC(=O)Nc1cccc(CC[N+](=O)[O-])c1; [CH2]c1cccc(NC(C)=O)c1 + [CH2][N+](=O)[O-]; 79.6
formyl: CC(=O)Nc1cccc(CCC=O)c1; [CH2]c1cccc(NC(C)=O)c1 + [CH2]C=O; 71.5
fluoro: CC(=O)Nc1cccc(CCF)c1; [CH2]c1cccc(NC(C)=O)c1 + [CH2]F; 80.2
methyl: CCCc1cccc(NC(C)=O)c1; [CH2]C + [CH2]c1cccc(NC(C)=O)c1; 77.1
ethynyl: C#CCCc1cccc(NC(C)=O)c1; C#C[CH2] + [CH2]c1cccc(NC(C)=O)c1; 66.9
ethyl: CCCCc1cccc(NC(C)=O)c1; [CH2]CC + [CH2]c1cccc(NC(C)=O)c1; 77.5
tert-butyl: CC(=O)Nc1cccc(CCC(C)(C)C)c1; [CH2]c1cccc(NC(C)=O)c1 + [CH2]C(C)(C)C; 77.5
vinyl: C=CCCc1cccc(NC(C)=O)c1; [CH2]C=C + [CH2]c1cccc(NC(C)=O)c1; 63.1
methylsulfonyl: CC(=O)Nc1cccc(CCS(C)(=O)=O)c1; [CH2]c1cccc(NC(C)=O)c1 + [CH2]S(C)(=O)=O; 82.7
bromo: CC(=O)Nc1cccc(CCBr)c1; [CH2]c1cccc(NC(C)=O)c1 + [CH2]Br; 78.3
mercapto: CC(=O)Nc1cccc(CCS)c1; [CH2]c1cccc(NC(C)=O)c1 + [CH2]S; 72.5
hydroxymethyl: CC(=O)Nc1cccc(CCCO)c1; [CH2]c1cccc(NC(C)=O)c1 + [CH2]CO; 80.4
amino: CC(=O)Nc1cccc(CCN)c1; [CH2]c1cccc(NC(C)=O)c1 + [CH2]N; 71.4
chloro: CC(=O)Nc1cccc(CCCl)c1; [CH2]c1cccc(NC(C)=O)c1 + [CH2]Cl; 77.1

Proton affinity:

substituent: molecule; product; proton affinity (kcal/mol)
methyl: CCOC(=O)NCC#N; CC[OH+]C(=O)NCC#N; 173.0
formyl: N#CCNC(=O)OCC=O; N#CCNC(=O)[OH+]CC=O; 176.1
H: COC(=O)NCC#N; C[OH+]C(=O)NCC#N; 169.2
isopropyl: CC(C)COC(=O)NCC#N; CC(C)C[OH+]C(=O)NCC#N; 175.9
hydroxymethyl: N#CCNC(=O)OCCO; N#CCNC(=O)[OH+]CCO; 180.1
ethynyl: C#CCOC(=O)NCC#N; C#CC[OH+]C(=O)NCC#N; 170.6
ethyl: CCCOC(=O)NCC#N; CCC[OH+]C(=O)NCC#N; 174.9
fluoro: N#CCNC(=O)OCF; N#CCNC(=O)[OH+]CF; 163.8
tert-butyl: CC(C)(C)COC(=O)NCC#N; CC(C)(C)C[OH+]C(=O)NCC#N; 176.8
bromo: N#CCNC(=O)OCBr; N#CCNC(=O)[OH+]CBr; 166.6
carboxy: N#CCNC(=O)OCC(=O)O; N#CCNC(=O)[OH+]CC(=O)O; 176.6
phenyl: N#CCNC(=O)OCc1ccccc1; N#CCNC(=O)[OH+]Cc1ccccc1; 180.3
cyano: N#CCNC(=O)OCC#N; N#CCNC(=O)[OH+]CC#N; 161.9
benzyl: N#CCNC(=O)OCCc1ccccc1; N#CCNC(=O)[OH+]CCc1ccccc1; 180.4
cyclopropyl: N#CCNC(=O)OCC1CC1; N#CCNC(=O)[OH+]CC1CC1; 180.9
chloro: N#CCNC(=O)OCCl; N#CCNC(=O)[OH+]CCl; 166.2
mercapto: N#CCNC(=O)OCS; N#CCNC(=O)[OH+]CS; 172.9
vinyl: C=CCOC(=O)NCC#N; C=CC[OH+]C(=O)NCC#N; 175.4
trifluoromethyl: N#CCNC(=O)OCC(F)(F)F; N#CCNC(=O)[OH+]CC(F)(F)F; 164.6